**Computed conformers (gas phase, atoms numbered as in the SMILES, hydrogens last, ±0.004 eV)**

C[C@@H]1[C@@H](NP(C)C)[C@@H]1[C@H](C)CBr

conformer,shape,energy above the lowest (eV)
1,C2-C3-N4-P5 143°; C3-N4-P5-C6 89°; C3-C8-C9-C10 -156°; C8-C9-C11-Br12 -172°,0.000
2,C2-C3-N4-P5 -88°; C3-N4-P5-C6 61°; C3-C8-C9-C10 -158°; C8-C9-C11-Br12 -173°,0.004
3,C2-C3-N4-P5 162°; C3-N4-P5-C6 32°; C3-C8-C9-C10 -146°; C8-C9-C11-Br12 67°,0.031
4,C2-C3-N4-P5 -77°; C3-N4-P5-C6 169°; C3-C8-C9-C10 -162°; C8-C9-C11-Br12 60°,0.034
5,C2-C3-N4-P5 -84°; C3-N4-P5-C6 88°; C3-C8-C9-C10 -158°; C8-C9-C11-Br12 -173°,0.099

C[C@@H]1[C@H](NP(C)C)[C@@H]1[C@H](C)CBr

conformer,shape,energy above the lowest (eV)
1,C2-C3-N4-P5 82°; C3-N4-P5-C6 -170°; C3-C8-C9-C10 -143°; C8-C9-C11-Br12 -62°,0.000
2,C2-C3-N4-P5 -163°; C3-N4-P5-C6 -97°; C3-C8-C9-C10 -150°; C8-C9-C11-Br12 -170°,0.008
3,C2-C3-N4-P5 80°; C3-N4-P5-C6 90°; C3-C8-C9-C10 -154°; C8-C9-C11-Br12 -173°,0.034
4,C2-C3-N4-P5 160°; C3-N4-P5-C6 -42°; C3-C8-C9-C10 -152°; C8-C9-C11-Br12 61°,0.077
5,C2-C3-N4-P5 165°; C3-N4-P5-C6 -40°; C3-C8-C9-C10 -146°; C8-C9-C11-Br12 -170°,0.082